Conformers (computed, isolated molecules, atoms numbered as in the SMILES, hydrogens last, ±0.4 kJ/mol)

**CC(C)(C)[C@]1(NN)CCN[C@H]2N[C@@H](OC(F)(F)F)C[C@@H]21**

| conformer | shape | ΔE (kJ/mol) |
| --- | --- | --- |
| 1 | C1-C2-C5-N6 -50°; C2-C5-N6-N7 -172°; C5-N6-N7-H31 -92°; N12-C13-O14-C15 -89°; C13-O14-C15-F16 56° | 0.00 |
| 2 | C1-C2-C5-N6 69°; C2-C5-N6-N7 -173°; C5-N6-N7-H31 -93°; N12-C13-O14-C15 -142°; C13-O14-C15-F16 -57° | 1.22 |
| 3 | C1-C2-C5-N6 68°; C2-C5-N6-N7 -173°; C5-N6-N7-H31 81°; N12-C13-O14-C15 -91°; C13-O14-C15-F16 -66° | 5.13 |
| 4 | C1-C2-C5-N6 66°; C2-C5-N6-N7 80°; C5-N6-N7-H31 88°; N12-C13-O14-C15 -146°; C13-O14-C15-F16 64° | 12.56 |
| 5 | C1-C2-C5-N6 -47°; C2-C5-N6-N7 82°; C5-N6-N7-H31 85°; N12-C13-O14-C15 59°; C13-O14-C15-F16 -63°; C2 on C5 axial; N6 on C5 equatorial; N12 on C11 equatorial; C19 on C20 equatorial | 20.44 |

**CC(C)(C)[C@]1(NN)OCC[C@H]2CNCC[C@@H]21**

| conformer | shape | ΔE (kJ/mol) |
| --- | --- | --- |
| 1 | C1-C2-C5-N6 73°; C2-C5-N6-N7 -162°; C5-N6-N7-H27 -161° | 0.00 |
| 2 | C1-C2-C5-N6 -169°; C2-C5-N6-N7 -162°; C5-N6-N7-H27 -160° | 2.57 |
| 3 | C1-C2-C5-N6 -166°; C2-C5-N6-N7 -71°; C5-N6-N7-H27 -24° | 6.41 |
| 4 | C1-C2-C5-N6 -168°; C2-C5-N6-N7 -155°; C5-N6-N7-H27 33° | 6.51 |
| 5 | C1-C2-C5-N6 -178°; C2-C5-N6-N7 85°; C5-N6-N7-H27 149° | 16.73 |

**CC(C)(C)[C@]1(NN)OCC[C@@H]2CNCC[C@H]21**

| conformer | shape | ΔE (kJ/mol) |
| --- | --- | --- |
| 1 | C1-C2-C5-N6 -156°; C2-C5-N6-N7 -74°; C5-N6-N7-H27 -23°; C2 on C5 equatorial; N6 on C5 axial; C12 on C11 equatorial; C15 on C16 equatorial; C10 on C11 equatorial; C5 on C16 equatorial; hydrogen bond N7-H···O8 2.27 Å | 0.00 |
| 2 | C1-C2-C5-N6 -175°; C2-C5-N6-N7 -79°; C5-N6-N7-H27 -16°; C2 on C5 equatorial; N6 on C5 axial; C12 on C11 equatorial; C15 on C16 equatorial; C10 on C11 equatorial; C5 on C16 equatorial; hydrogen bond N7-H···O8 2.22 Å | 5.41 |
| 3 | C1-C2-C5-N6 -32°; C2-C5-N6-N7 -64°; C5-N6-N7-H27 -76°; C2 on C5 equatorial; N6 on C5 axial; C12 on C11 equatorial; C15 on C16 equatorial; C10 on C11 equatorial; C5 on C16 equatorial | 8.60 |
| 4 | C1-C2-C5-N6 85°; C2-C5-N6-N7 -61°; C5-N6-N7-H27 -25°; C2 on C5 equatorial; N6 on C5 axial; C12 on C11 equatorial; C15 on C16 equatorial; C10 on C11 equatorial; C5 on C16 equatorial; hydrogen bond N7-H···O8 2.24 Å | 11.82 |
| 5 | C1-C2-C5-N6 -173°; C2-C5-N6-N7 79°; C5-N6-N7-H27 -32°; C2 on C5 equatorial; N6 on C5 axial; C12 on C11 equatorial; C15 on C16 equatorial; C10 on C11 equatorial; C5 on C16 equatorial | 20.29 |

**CC(C)(C)[C@]1(NO)O[C@H](C#N)OC[C@H]1/C=C/c1ccccc1**

| conformer | shape | ΔE (kJ/mol) |
| --- | --- | --- |
| 1 | C1-C2-C5-N6 53°; C2-C5-N6-O7 -178°; C5-N6-O7-H33 -133°; C13-C14-C15-C16 -88°; C15-C16-C17-C18 -166°; C2 on C5 equatorial; N6 on C5 axial; C10 on C9 equatorial; C15 on C14 equatorial | 0.00 |
| 2 | C1-C2-C5-N6 53°; C2-C5-N6-O7 -177°; C5-N6-O7-H33 -113°; C13-C14-C15-C16 -4°; C15-C16-C17-C18 8° | 1.90 |
| 3 | C1-C2-C5-N6 -56°; C2-C5-N6-O7 79°; C5-N6-O7-H33 129°; C13-C14-C15-C16 -105°; C15-C16-C17-C18 4°; C2 on C5 equatorial; N6 on C5 axial; C10 on C9 equatorial; C15 on C14 equatorial | 8.82 |
| 4 | C1-C2-C5-N6 -67°; C2-C5-N6-O7 -85°; C5-N6-O7-H33 120°; C13-C14-C15-C16 11°; C15-C16-C17-C18 159° | 10.76 |